Computed deprotonation enthalpies of CCC1CCCCC1C=O (gas phase, 298.15 K, ±2 kJ/mol):

ion formed,atom,deprotonation enthalpy (kJ/mol)
CCC1CCCC[C-]1C=O,C,1521.3